# Effects of one substituent (computed, isolated molecules, 298.15 K, machine-learned potential, ±0.6 kcal/mol)

## Bond dissociation enthalpy

substituent	molecule	product	bond dissociation enthalpy (kcal/mol)
dimethylamino	CN(C)c1ccc2c(N(C)C)c[nH]c2c1	CN(C)c1ccc2c(N(C)C)[c][nH]c2c1 + [H]	108.5
amino	CN(C)c1c[nH]c2cc(N)ccc12	CN(C)c1[c][nH]c2cc(N)ccc12 + [H]	108.8
cyclopropyl	CN(C)c1c[nH]c2cc(C3CC3)ccc12	CN(C)c1[c][nH]c2cc(C3CC3)ccc12 + [H]	109.3
hydroxy	CN(C)c1c[nH]c2cc(O)ccc12	CN(C)c1[c][nH]c2cc(O)ccc12 + [H]	109.3
methoxy	COc1ccc2c(N(C)C)c[nH]c2c1	COc1ccc2c(N(C)C)[c][nH]c2c1 + [H]	109.3
isopropyl	CC(C)c1ccc2c(N(C)C)c[nH]c2c1	CC(C)c1ccc2c(N(C)C)[c][nH]c2c1 + [H]	109.4
phenyl	CN(C)c1c[nH]c2cc(-c3ccccc3)ccc12	CN(C)c1[c][nH]c2cc(-c3ccccc3)ccc12 + [H]	109.5
vinyl	C=Cc1ccc2c(N(C)C)c[nH]c2c1	C=Cc1ccc2c(N(C)C)[c][nH]c2c1 + [H]	109.5
aminomethyl	CN(C)c1c[nH]c2cc(CN)ccc12	CN(C)c1[c][nH]c2cc(CN)ccc12 + [H]	109.6
tert-butyl	CN(C)c1c[nH]c2cc(C(C)(C)C)ccc12	CN(C)c1[c][nH]c2cc(C(C)(C)C)ccc12 + [H]	109.6
hydroxymethyl	CN(C)c1c[nH]c2cc(CO)ccc12	CN(C)c1[c][nH]c2cc(CO)ccc12 + [H]	109.6
ethyl	CCc1ccc2c(N(C)C)c[nH]c2c1	CCc1ccc2c(N(C)C)[c][nH]c2c1 + [H]	109.6
methyl	Cc1ccc2c(N(C)C)c[nH]c2c1	Cc1ccc2c(N(C)C)[c][nH]c2c1 + [H]	109.6
mercapto	CN(C)c1c[nH]c2cc(S)ccc12	CN(C)c1[c][nH]c2cc(S)ccc12 + [H]	109.6
methylthio	CSc1ccc2c(N(C)C)c[nH]c2c1	CSc1ccc2c(N(C)C)[c][nH]c2c1 + [H]	109.7
ethynyl	C#Cc1ccc2c(N(C)C)c[nH]c2c1	C#Cc1ccc2c(N(C)C)[c][nH]c2c1 + [H]	109.7
acetamido	CC(=O)Nc1ccc2c(N(C)C)c[nH]c2c1	CC(=O)Nc1ccc2c(N(C)C)[c][nH]c2c1 + [H]	109.7
H	CN(C)c1c[nH]c2ccccc12	CN(C)c1[c][nH]c2ccccc12 + [H]	109.8
acetoxy	CC(=O)Oc1ccc2c(N(C)C)c[nH]c2c1	CC(=O)Oc1ccc2c(N(C)C)[c][nH]c2c1 + [H]	109.8
fluoro	CN(C)c1c[nH]c2cc(F)ccc12	CN(C)c1[c][nH]c2cc(F)ccc12 + [H]	109.9
chloro	CN(C)c1c[nH]c2cc(Cl)ccc12	CN(C)c1[c][nH]c2cc(Cl)ccc12 + [H]	109.9
bromo	CN(C)c1c[nH]c2cc(Br)ccc12	CN(C)c1[c][nH]c2cc(Br)ccc12 + [H]	110.0
acetyl	CC(=O)c1ccc2c(N(C)C)c[nH]c2c1	CC(=O)c1ccc2c(N(C)C)[c][nH]c2c1 + [H]	110.0
methoxycarbonyl	COC(=O)c1ccc2c(N(C)C)c[nH]c2c1	COC(=O)c1ccc2c(N(C)C)[c][nH]c2c1 + [H]	110.0
formyl	CN(C)c1c[nH]c2cc(C=O)ccc12	CN(C)c1[c][nH]c2cc(C=O)ccc12 + [H]	110.0
carboxy	CN(C)c1c[nH]c2cc(C(=O)O)ccc12	CN(C)c1[c][nH]c2cc(C(=O)O)ccc12 + [H]	110.1
carbamoyl	CN(C)c1c[nH]c2cc(C(N)=O)ccc12	CN(C)c1[c][nH]c2cc(C(N)=O)ccc12 + [H]	110.2
nitro	CN(C)c1c[nH]c2cc([N+](=O)[O-])ccc12	CN(C)c1[c][nH]c2cc([N+](=O)[O-])ccc12 + [H]	110.3
cyano	CN(C)c1c[nH]c2cc(C#N)ccc12	CN(C)c1[c][nH]c2cc(C#N)ccc12 + [H]	110.3
trifluoromethyl	CN(C)c1c[nH]c2cc(C(F)(F)F)ccc12	CN(C)c1[c][nH]c2cc(C(F)(F)F)ccc12 + [H]	110.5
methylsulfonyl	CN(C)c1c[nH]c2cc(S(C)(=O)=O)ccc12	CN(C)c1[c][nH]c2cc(S(C)(=O)=O)ccc12 + [H]	110.6

## Deprotonation enthalpy

substituent	molecule	product	deprotonation enthalpy (kcal/mol)
nitro	C#Cc1nc([N+](=O)[O-])c[nH]1	C#Cc1nc([N+](=O)[O-])c[n-]1	321.4
cyano	C#Cc1nc(C#N)c[nH]1	C#Cc1nc(C#N)c[n-]1	324.0
methylsulfonyl	C#Cc1nc(S(C)(=O)=O)c[nH]1	C#Cc1nc(S(C)(=O)=O)c[n-]1	324.3
carboxy	C#Cc1nc(C(=O)O)c[nH]1	C#Cc1nc(C(=O)O)c[n-]1	324.6
formyl	C#Cc1nc(C=O)c[nH]1	C#Cc1nc(C=O)c[n-]1	328.5
trifluoromethyl	C#Cc1nc(C(F)(F)F)c[nH]1	C#Cc1nc(C(F)(F)F)c[n-]1	329.0
acetyl	C#Cc1nc(C(C)=O)c[nH]1	C#Cc1nc(C(C)=O)c[n-]1	330.6
methoxycarbonyl	C#Cc1nc(C(=O)OC)c[nH]1	C#Cc1nc(C(=O)OC)c[n-]1	331.6
carbamoyl	C#Cc1nc(C(N)=O)c[nH]1	C#Cc1nc(C(N)=O)c[n-]1	331.8
bromo	C#Cc1nc(Br)c[nH]1	C#Cc1nc(Br)c[n-]1	332.1
chloro	C#Cc1nc(Cl)c[nH]1	C#Cc1nc(Cl)c[n-]1	333.0
ethynyl	C#Cc1c[nH]c(C#C)n1	C#Cc1c[n-]c(C#C)n1	333.7
acetoxy	C#Cc1nc(OC(C)=O)c[nH]1	C#Cc1nc(OC(C)=O)c[n-]1	334.0
mercapto	C#Cc1nc(S)c[nH]1	C#Cc1nc(S)c[n-]1	334.6
phenyl	C#Cc1nc(-c2ccccc2)c[nH]1	C#Cc1nc(-c2ccccc2)c[n-]1	335.4
fluoro	C#Cc1nc(F)c[nH]1	C#Cc1nc(F)c[n-]1	335.7
methylthio	C#Cc1nc(SC)c[nH]1	C#Cc1nc(SC)c[n-]1	335.8
hydroxymethyl	C#Cc1nc(CO)c[nH]1	C#Cc1nc(CO)c[n-]1	336.4
acetamido	C#Cc1nc(NC(C)=O)c[nH]1	C#Cc1nc(NC(C)=O)c[n-]1	336.8
vinyl	C#Cc1nc(C=C)c[nH]1	C#Cc1nc(C=C)c[n-]1	337.9
benzyl	C#Cc1nc(Cc2ccccc2)c[nH]1	C#Cc1nc(Cc2ccccc2)c[n-]1	338.9
aminomethyl	C#Cc1nc(CN)c[nH]1	C#Cc1nc(CN)c[n-]1	339.2
hydroxy	C#Cc1nc(O)c[nH]1	C#Cc1nc(O)c[n-]1	340.6
methoxy	C#Cc1nc(OC)c[nH]1	C#Cc1nc(OC)c[n-]1	340.9
tert-butyl	C#Cc1nc(C(C)(C)C)c[nH]1	C#Cc1nc(C(C)(C)C)c[n-]1	341.4
cyclopropyl	C#Cc1nc(C2CC2)c[nH]1	C#Cc1nc(C2CC2)c[n-]1	341.5
isopropyl	C#Cc1nc(C(C)C)c[nH]1	C#Cc1nc(C(C)C)c[n-]1	341.8
H	C#Cc1ncc[nH]1	C#Cc1ncc[n-]1	341.8
ethyl	C#Cc1nc(CC)c[nH]1	C#Cc1nc(CC)c[n-]1	342.3
dimethylamino	C#Cc1nc(N(C)C)c[nH]1	C#Cc1nc(N(C)C)c[n-]1	342.5
methyl	C#Cc1nc(C)c[nH]1	C#Cc1nc(C)c[n-]1	343.0
amino	C#Cc1nc(N)c[nH]1	C#Cc1nc(N)c[n-]1	343.2